A distorted molecule: computed positions (Å) and forces (eV/Å, ±0.009); atoms in the order of the SMILES, hydrogens last

C=CO[C@H](/C=C\CC)P(C)C:

Energy above the relaxed shape: 2.267 eV

| atom | x (Å) | y (Å) | z (Å) | Fx (eV/Å) | Fy (eV/Å) | Fz (eV/Å) |
| --- | --- | --- | --- | --- | --- | --- |
| C1 | 1.805 | 1.771 | 1.288 | -0.275 | -0.728 | -1.188 |
| C2 | 2.353 | 1.622 | 0.081 | 0.131 | -0.914 | -1.941 |
| O3 | 1.786 | 0.627 | -1.261 | 5.792 | 5.829 | 4.085 |
| C4 | 0.712 | 0.115 | -0.740 | -3.833 | -3.380 | -0.287 |
| C5 | 0.966 | -1.093 | 0.102 | -0.187 | 0.028 | 0.192 |
| C6 | 0.184 | -1.576 | 1.070 | 0.043 | -0.151 | 0.105 |
| C7 | -1.093 | -0.991 | 1.590 | 0.001 | -0.016 | 0.012 |
| C8 | -1.057 | -0.836 | 3.109 | -0.028 | -0.015 | -0.030 |
| P9 | 0.157 | -0.377 | -2.452 | -1.349 | -0.769 | -0.129 |
| C10 | -1.536 | -0.938 | -2.006 | -0.220 | -0.082 | -0.367 |
| C11 | -0.244 | 1.302 | -3.077 | -0.020 | 0.053 | 0.010 |
| H12 | 2.285 | 2.440 | 1.984 | 0.113 | 0.090 | -0.032 |
| H13 | 0.920 | 1.247 | 1.610 | -0.073 | -0.025 | 0.044 |
| H14 | 3.257 | 2.142 | -0.203 | -0.080 | -0.256 | -0.444 |
| H15 | -0.041 | 0.777 | -0.302 | 0.179 | 0.331 | -0.022 |
| H16 | 1.876 | -1.624 | -0.156 | -0.002 | 0.027 | -0.033 |
| H17 | 0.507 | -2.490 | 1.563 | -0.032 | 0.013 | -0.001 |
| H18 | -1.299 | -0.030 | 1.120 | -0.012 | 0.014 | -0.010 |
| H19 | -1.924 | -1.648 | 1.318 | -0.002 | 0.020 | 0.001 |
| H20 | -0.254 | -0.165 | 3.412 | 0.013 | 0.009 | 0.016 |
| H21 | -1.997 | -0.435 | 3.484 | -0.008 | 0.008 | 0.016 |
| H22 | -0.884 | -1.798 | 3.591 | 0.008 | 0.005 | -0.003 |
| H23 | -2.080 | -0.189 | -1.427 | 0.010 | 0.008 | -0.009 |
| H24 | -2.088 | -1.142 | -2.922 | -0.137 | -0.047 | 0.019 |
| H25 | -1.478 | -1.861 | -1.433 | 0.031 | -0.009 | 0.009 |
| H26 | 0.679 | 1.858 | -3.225 | -0.028 | -0.020 | -0.018 |
| H27 | -0.886 | 1.851 | -2.386 | -0.017 | 0.001 | -0.003 |
| H28 | -0.751 | 1.215 | -4.037 | -0.020 | -0.023 | 0.008 |